Computed conformers of CC(=O)O/C=C/C[SiH3] (isolated molecules, atoms numbered as in the SMILES, hydrogens last, machine-learned potential, ±0.4 kJ/mol)

conformer,shape,relative energy (kJ/mol)
1,C1-C2-O4-C5 180°; C2-O4-C5-C6 177°; C5-C6-C7-Si8 -112°,0.00
2,C1-C2-O4-C5 -178°; C2-O4-C5-C6 -178°; C5-C6-C7-Si8 -110°,0.19
3,C1-C2-O4-C5 180°; C2-O4-C5-C6 180°; C5-C6-C7-Si8 1°,5.16
4,C1-C2-O4-C5 -178°; C2-O4-C5-C6 6°; C5-C6-C7-Si8 113°,13.34
5,C1-C2-O4-C5 -179°; C2-O4-C5-C6 -32°; C5-C6-C7-Si8 -1°,19.93